Computed electron affinities of radicals (isolated molecules, 298.15 K, ±2 kJ/mol)

radical: anion | electron affinity (kJ/mol)
[NH]Cc1cc2ccc(Br)cc2o1: [NH-]Cc1cc2ccc(Br)cc2o1 | 133
[S]COCS: [S-]COCS | 245